Conformers, computed (isolated molecules, atoms numbered as in the SMILES, hydrogens last, machine-learned potential, ±0.1 kcal/mol)

**CC[C@H]1C(=O)NC(=O)[C@H]1C#N**

conformer: shape; relative energy (kcal/mol)
1: C1-C2-C3-C4 -54°; 0.00
2: C1-C2-C3-C4 171°; 0.18
3: C1-C2-C3-C4 72°; 1.29

**CC[C@H]1C(=O)NC(=O)[C@@H]1C#N**

1: C1-C2-C3-C4 176°; 0.00
2: C1-C2-C3-C4 -58°; 0.33
3: C1-C2-C3-C4 72°; 0.84

**C[Si](C)(C)[C@H]1CC[C@@H](C(=O)O)C1=O**

conformer: shape | relative energy (kcal/mol)
1: C1-Si2-C5-C6 178°; C7-C8-C9-O10 -19°; C8-C9-O11-H29 -11°; hydrogen bond O11-H···O13 1.82 Å | 0.00
2: C1-Si2-C5-C6 -52°; C7-C8-C9-O10 37°; C8-C9-O11-H29 -176° | 1.20
3: C1-Si2-C5-C6 63°; C7-C8-C9-O10 36°; C8-C9-O11-H29 -176° | 1.22
4: C1-Si2-C5-C6 -69°; C7-C8-C9-O10 -11°; C8-C9-O11-H29 -10°; hydrogen bond O11-H···O13 2.02 Å | 1.76
5: C1-Si2-C5-C6 -176°; C7-C8-C9-O10 -124°; C8-C9-O11-H29 178° | 2.22

**NNc1cnncc1S(=O)(=O)[C@H]1[C@H](C=O)CS[C@@H]1C(F)F**

1: H22-N1-N2-C3 -136°; N1-N2-C3-C4 9°; C7-C8-S9-O10 -143°; C8-S9-C12-C13 175°; C12-C13-C14-O15 16°; hydrogen bond N2-H···O10 2.06 Å | 0.00
2: H22-N1-N2-C3 134°; N1-N2-C3-C4 -7°; C7-C8-S9-O10 141°; C8-S9-C12-C13 76°; C12-C13-C14-O15 13°; hydrogen bond N2-H···O10 2.07 Å | 0.06
3: H22-N1-N2-C3 -99°; N1-N2-C3-C4 -17°; C7-C8-S9-O10 -33°; C8-S9-C12-C13 72°; C12-C13-C14-O15 135°; hydrogen bond N2-H···O11 1.99 Å | 1.29
4: H22-N1-N2-C3 108°; N1-N2-C3-C4 7°; C7-C8-S9-O10 -143°; C8-S9-C12-C13 175°; C12-C13-C14-O15 38°; hydrogen bond N2-H···O10 2.07 Å | 1.46
5: H22-N1-N2-C3 -111°; N1-N2-C3-C4 -8°; C7-C8-S9-O10 150°; C8-S9-C12-C13 58°; C12-C13-C14-O15 -22°; hydrogen bond N2-H···O10 2.03 Å | 1.68